Computed bonds broken and formed (gas phase, 298.15 K, bond dissociation enthalpies in kcal/mol, ±0.7 kcal/mol):

NCC1CCC(c2ccc(C(F)(F)F)cc2)C1=O + hydrogen ([H][H]) -> CC1CCC(c2ccc(C(F)(F)F)cc2)C1=O + ammonia (N)
Broken: C-N in NCC1CCC(c2ccc(C(F)(F)F)cc2)C1=O 86.9, H-H in hydrogen ([H][H]) 104.1
Formed: C-H in CC1CCC(c2ccc(C(F)(F)F)cc2)C1=O 101.7, N-H in ammonia (N) 107.2
ΔH = 191.0 - 208.9 = -17.9 kcal/mol